# Calculated bond lengths and angles of CS(=O)(=O)[C@H]1CO[C@@H](Br)C1 (isolated molecules, atoms numbered as in the SMILES, hydrogens last)

{"bond": "C1-S2", "length_angstrom": 1.766}
{"bond": "S2=O3", "length_angstrom": 1.434}
{"bond": "S2=O4", "length_angstrom": 1.433}
{"bond": "S2-C5", "length_angstrom": 1.780}
{"bond": "C5-C6", "length_angstrom": 1.533}
{"bond": "C6-O7", "length_angstrom": 1.428}
{"bond": "O7-C8", "length_angstrom": 1.374}
{"bond": "C8-Br9", "length_angstrom": 1.999}
{"bond": "C8-C10", "length_angstrom": 1.526}
{"bond": "C10-C5", "length_angstrom": 1.538}
{"bond": "C1-H11", "length_angstrom": 1.085}
{"bond": "C1-H12", "length_angstrom": 1.088}
{"bond": "C1-H13", "length_angstrom": 1.085}
{"bond": "C5-H14", "length_angstrom": 1.090}
{"bond": "C6-H15", "length_angstrom": 1.084}
{"bond": "C6-H16", "length_angstrom": 1.092}
{"bond": "C8-H17", "length_angstrom": 1.082}
{"bond": "C10-H18", "length_angstrom": 1.085}
{"bond": "C10-H19", "length_angstrom": 1.088}

{"angle": "C1-S2-O3", "value_degrees": 107.9}
{"angle": "C1-S2-O4", "value_degrees": 107.7}
{"angle": "C1-S2-C5", "value_degrees": 107.0}
{"angle": "O3-S2-O4", "value_degrees": 120.4}
{"angle": "O3-S2-C5", "value_degrees": 106.1}
{"angle": "O4-S2-C5", "value_degrees": 107.0}
{"angle": "S2-C5-C6", "value_degrees": 114.4}
{"angle": "S2-C5-C10", "value_degrees": 116.0}
{"angle": "C6-C5-C10", "value_degrees": 104.5}
{"angle": "C5-C6-O7", "value_degrees": 104.2}
{"angle": "C6-O7-C8", "value_degrees": 107.5}
{"angle": "O7-C8-Br9", "value_degrees": 110.7}
{"angle": "O7-C8-C10", "value_degrees": 107.1}
{"angle": "Br9-C8-C10", "value_degrees": 110.1}